Reaction thermochemistry (calculated, gas phase, 298.15 K, ±3 kJ/mol)

reaction                                                     type                                             ΔH (kJ/mol)  ΔG (kJ/mol)
CC(=O)Oc1ccc(C(C)=NO)nn1 + O → CC(=O)Oc1ccc(C(C)=O)nn1 + NO  reverse of the oxime formation                   47.7         41.4
CN=C(C)c1ccc(OC(C)=O)nn1 + O → CC(=O)Oc1ccc(C(C)=O)nn1 + CN  reverse of the imine formation with methylamine  8.7          4.6